## Computed vibrations (isolated molecules, harmonic)

### COC[C@](O)(CC(C)=O)OC, C7H14O4

Frequencies (harmonic, cm-1): 31, 64, 86, 92, 100, 154, 171, 188, 211, 241, 268, 320, 339, 377, 396, 437, 496, 533, 608, 649, 681, 788, 844, 904, 955, 993, 1006, 1021, 1099, 1115, 1135, 1180, 1184, 1186, 1206, 1216, 1227, 1245, 1252, 1313, 1357, 1400, 1416, 1466, 1471, 1474, 1479, 1483, 1493, 1500, 1505, 1511, 1523, 1524, 1756, 2988, 2997, 3025, 3042, 3042, 3054, 3078, 3105, 3113, 3137, 3144, 3147, 3167, 3660
Zero-point energy: 558 kJ/mol
Entropy at 298.15 K (vibrations below 60 cm^-1 counted as 60): 474.9 J/(mol K)
Rotational constants (GHz): 1.549, 0.714, 0.601

### C=C(C)C[C@H](C=O)c1ccc(F)cc1, C12H13FO

Frequencies (harmonic, cm-1): 19, 42, 49, 59, 112, 134, 176, 198, 214, 254, 323, 394, 407, 417, 423, 434, 512, 524, 555, 639, 677, 699, 733, 742, 831, 843, 849, 854, 896, 917, 954, 974, 978, 1000, 1011, 1035, 1047, 1069, 1108, 1114, 1179, 1193, 1220, 1268, 1271, 1298, 1322, 1331, 1350, 1370, 1415, 1416, 1450, 1452, 1479, 1493, 1501, 1552, 1643, 1659, 1707, 1775, 2929, 3026, 3030, 3043, 3085, 3101, 3128, 3142, 3176, 3180, 3216, 3216, 3231
Zero-point energy: 575 kJ/mol
Entropy at 298.15 K (vibrations below 60 cm^-1 counted as 60): 490.6 J/(mol K)
Rotational constants (GHz): 0.949, 0.463, 0.371

### CSc1cc2c(Oc3nnn[nH]3)c(N)c(P(C)C)c(Cl)c2cn1, C13H14ClN6OPS

Frequencies (harmonic, cm-1): 23, 34, 35, 38, 47, 61, 80, 108, 115, 135, 159, 166, 174, 178, 197, 212, 219, 236, 242, 272, 285, 310, 322, 346, 366, 377, 399, 420, 438, 449, 475, 509, 528, 588, 624, 640, 671, 685, 692, 712, 719, 724, 737, 739, 747, 766, 796, 828, 830, 847, 862, 892, 928, 954, 959, 974, 983, 992, 992, 1046, 1048, 1075, 1088, 1129, 1147, 1201, 1235, 1283, 1295, 1319, 1327, 1334, 1351, 1362, 1389, 1404, 1440, 1450, 1462, 1465, 1473, 1475, 1481, 1483, 1484, 1500, 1571, 1622, 1623, 1644, 1670, 3043, 3044, 3064, 3124, 3125, 3153, 3158, 3160, 3170, 3196, 3207, 3513, 3632, 3672
Zero-point energy: 706 kJ/mol
Entropy at 298.15 K (vibrations below 60 cm^-1 counted as 60): 670.0 J/(mol K)
Rotational constants (GHz): 0.221, 0.170, 0.103

### CC(=O)COC(=O)/C=C/[SiH3], C6H10O3Si

Frequencies (harmonic, cm-1): 35, 41, 76, 98, 114, 118, 151, 160, 257, 286, 331, 346, 450, 466, 587, 625, 643, 714, 732, 804, 834, 875, 878, 944, 952, 957, 970, 976, 1024, 1093, 1109, 1189, 1218, 1263, 1306, 1343, 1390, 1409, 1463, 1475, 1486, 1658, 1785, 1804, 2256, 2259, 2264, 3044, 3067, 3115, 3125, 3140, 3168, 3187
Zero-point energy: 389 kJ/mol
Entropy at 298.15 K (vibrations below 60 cm^-1 counted as 60): 461.9 J/(mol K)
Rotational constants (GHz): 3.592, 0.412, 0.407